Bond dissociation enthalpy by substituent (computed, gas phase, 298.15 K, ±2 kJ/mol):

substituent: molecule | product | bond dissociation enthalpy (kJ/mol)
methylthio: CSCNC(=O)c1cccc(-c2ccccc2)c1 | CSCNC(=O)c1[c]ccc(-c2ccccc2)c1 + [H] | 465
bromo: O=C(NCBr)c1cccc(-c2ccccc2)c1 | O=C(NCBr)c1[c]ccc(-c2ccccc2)c1 + [H] | 465
fluoro: O=C(NCF)c1cccc(-c2ccccc2)c1 | O=C(NCF)c1[c]ccc(-c2ccccc2)c1 + [H] | 465
chloro: O=C(NCCl)c1cccc(-c2ccccc2)c1 | O=C(NCCl)c1[c]ccc(-c2ccccc2)c1 + [H] | 465
hydroxy: O=C(NCO)c1cccc(-c2ccccc2)c1 | O=C(NCO)c1[c]ccc(-c2ccccc2)c1 + [H] | 467
mercapto: O=C(NCS)c1cccc(-c2ccccc2)c1 | O=C(NCS)c1[c]ccc(-c2ccccc2)c1 + [H] | 466
formyl: O=CCNC(=O)c1cccc(-c2ccccc2)c1 | O=CCNC(=O)c1[c]ccc(-c2ccccc2)c1 + [H] | 466
H: CNC(=O)c1cccc(-c2ccccc2)c1 | CNC(=O)c1[c]ccc(-c2ccccc2)c1 + [H] | 465
aminomethyl: NCCNC(=O)c1cccc(-c2ccccc2)c1 | NCCNC(=O)c1[c]ccc(-c2ccccc2)c1 + [H] | 466
amino: NCNC(=O)c1cccc(-c2ccccc2)c1 | NCNC(=O)c1[c]ccc(-c2ccccc2)c1 + [H] | 465
methyl: CCNC(=O)c1cccc(-c2ccccc2)c1 | CCNC(=O)c1[c]ccc(-c2ccccc2)c1 + [H] | 465
methoxy: COCNC(=O)c1cccc(-c2ccccc2)c1 | COCNC(=O)c1[c]ccc(-c2ccccc2)c1 + [H] | 464
hydroxymethyl: O=C(NCCO)c1cccc(-c2ccccc2)c1 | O=C(NCCO)c1[c]ccc(-c2ccccc2)c1 + [H] | 465
vinyl: C=CCNC(=O)c1cccc(-c2ccccc2)c1 | C=CCNC(=O)c1[c]ccc(-c2ccccc2)c1 + [H] | 465
cyano: N#CCNC(=O)c1cccc(-c2ccccc2)c1 | N#CCNC(=O)c1[c]ccc(-c2ccccc2)c1 + [H] | 465
ethynyl: C#CCNC(=O)c1cccc(-c2ccccc2)c1 | C#CCNC(=O)c1[c]ccc(-c2ccccc2)c1 + [H] | 466
ethyl: CCCNC(=O)c1cccc(-c2ccccc2)c1 | CCCNC(=O)c1[c]ccc(-c2ccccc2)c1 + [H] | 464

bromo: COc1ccc(Br)[nH]1 | COc1c[c]c(Br)[nH]1 + [H] | 503
trifluoromethyl: COc1ccc(C(F)(F)F)[nH]1 | COc1c[c]c(C(F)(F)F)[nH]1 + [H] | 502
mercapto: COc1ccc(S)[nH]1 | COc1c[c]c(S)[nH]1 + [H] | 501
amino: COc1ccc(N)[nH]1 | COc1c[c]c(N)[nH]1 + [H] | 499
vinyl: C=Cc1ccc(OC)[nH]1 | C=Cc1[c]cc(OC)[nH]1 + [H] | 499
hydroxy: COc1ccc(O)[nH]1 | COc1c[c]c(O)[nH]1 + [H] | 500
tert-butyl: COc1ccc(C(C)(C)C)[nH]1 | COc1c[c]c(C(C)(C)C)[nH]1 + [H] | 497
ethyl: CCc1ccc(OC)[nH]1 | CCc1[c]cc(OC)[nH]1 + [H] | 498
methyl: COc1ccc(C)[nH]1 | COc1c[c]c(C)[nH]1 + [H] | 498
formyl: COc1ccc(C=O)[nH]1 | COc1c[c]c(C=O)[nH]1 + [H] | 500
methylsulfonyl: COc1ccc(S(C)(=O)=O)[nH]1 | COc1c[c]c(S(C)(=O)=O)[nH]1 + [H] | 504
aminomethyl: COc1ccc(CN)[nH]1 | COc1c[c]c(CN)[nH]1 + [H] | 498
acetyl: COc1ccc(C(C)=O)[nH]1 | COc1c[c]c(C(C)=O)[nH]1 + [H] | 498
fluoro: COc1ccc(F)[nH]1 | COc1c[c]c(F)[nH]1 + [H] | 507
nitro: COc1ccc([N+](=O)[O-])[nH]1 | COc1c[c]c([N+](=O)[O-])[nH]1 + [H] | 508
benzyl: COc1ccc(Cc2ccccc2)[nH]1 | COc1c[c]c(Cc2ccccc2)[nH]1 + [H] | 498
phenyl: COc1ccc(-c2ccccc2)[nH]1 | COc1c[c]c(-c2ccccc2)[nH]1 + [H] | 497
hydroxymethyl: COc1ccc(CO)[nH]1 | COc1c[c]c(CO)[nH]1 + [H] | 498
acetoxy: COc1ccc(OC(C)=O)[nH]1 | COc1c[c]c(OC(C)=O)[nH]1 + [H] | 505
H: COc1ccc[nH]1 | COc1c[c]c[nH]1 + [H] | 498

tert-butyl: COC(=O)CC(=O)OCC(C)(C)C | [CH2]C(=O)OC + CC(C)(C)CO[C]=O | 366
H: COC(=O)CC(=O)OC | CO[C]=O + [CH2]C(=O)OC | 365
vinyl: C=CCOC(=O)CC(=O)OC | C=CCO[C]=O + [CH2]C(=O)OC | 364
hydroxy: COC(=O)CC(=O)OCO | [CH2]C(=O)OC + O=[C]OCO | 369
amino: COC(=O)CC(=O)OCN | [CH2]C(=O)OC + NCO[C]=O | 360
mercapto: COC(=O)CC(=O)OCS | [CH2]C(=O)OC + O=[C]OCS | 368
hydroxymethyl: COC(=O)CC(=O)OCCO | [CH2]C(=O)OC + O=[C]OCCO | 376
benzyl: COC(=O)CC(=O)OCCc1ccccc1 | [CH2]C(=O)OC + O=[C]OCCc1ccccc1 | 370
acetamido: COC(=O)CC(=O)OCNC(C)=O | [CH2]C(=O)OC + CC(=O)NCO[C]=O | 372
methylthio: COC(=O)CC(=O)OCSC | [CH2]C(=O)OC + CSCO[C]=O | 368
carboxy: COC(=O)CC(=O)OCC(=O)O | [CH2]C(=O)OC + O=[C]OCC(=O)O | 376
nitro: COC(=O)CC(=O)OC[N+](=O)[O-] | [CH2]C(=O)OC + O=[C]OC[N+](=O)[O-] | 380
trifluoromethyl: COC(=O)CC(=O)OCC(F)(F)F | [CH2]C(=O)OC + O=[C]OCC(F)(F)F | 372
methoxy: COCOC(=O)CC(=O)OC | COCO[C]=O + [CH2]C(=O)OC | 363
isopropyl: COC(=O)CC(=O)OCC(C)C | [CH2]C(=O)OC + CC(C)CO[C]=O | 367
aminomethyl: COC(=O)CC(=O)OCCN | [CH2]C(=O)OC + NCCO[C]=O | 370
fluoro: COC(=O)CC(=O)OCF | [CH2]C(=O)OC + O=[C]OCF | 365
dimethylamino: COC(=O)CC(=O)OCN(C)C | [CH2]C(=O)OC + CN(C)CO[C]=O | 357
ethyl: CCCOC(=O)CC(=O)OC | CCCO[C]=O + [CH2]C(=O)OC | 366
chloro: COC(=O)CC(=O)OCCl | [CH2]C(=O)OC + O=[C]OCCl | 367